# Computed conformers (isolated molecules, atoms numbered as in the SMILES, hydrogens last, from a machine-learned potential, ±0.4 kJ/mol)

## N#C[C@](N)(Cl)CCF

conformer	shape	ΔE (kJ/mol)
1	C2-C3-N4-H9 174°; C2-C3-C6-C7 171°; C3-C6-C7-F8 63°	0.00
2	C2-C3-N4-H9 180°; C2-C3-C6-C7 56°; C3-C6-C7-F8 -177°	6.49
3	C2-C3-N4-H9 -47°; C2-C3-C6-C7 -55°; C3-C6-C7-F8 -64°	9.39
4	C2-C3-N4-H9 -51°; C2-C3-C6-C7 -65°; C3-C6-C7-F8 70°	10.00
5	C2-C3-N4-H9 -54°; C2-C3-C6-C7 62°; C3-C6-C7-F8 -66°	10.05

## N#C[C@](N)(F)CC(=O)O

conformer	shape	ΔE (kJ/mol)
1	C2-C3-N4-H10 179°; C2-C3-C6-C7 179°; C3-C6-C7-O8 23°; C6-C7-O9-H14 -178°; hydrogen bond N4-H···O8 2.10 Å	0.00
2	C2-C3-N4-H10 -57°; C2-C3-C6-C7 165°; C3-C6-C7-O8 -129°; C6-C7-O9-H14 180°	8.79
3	C2-C3-N4-H10 -48°; C2-C3-C6-C7 -65°; C3-C6-C7-O8 -23°; C6-C7-O9-H14 177°; hydrogen bond N4-H···O8 2.12 Å	9.75
4	C2-C3-N4-H10 -177°; C2-C3-C6-C7 60°; C3-C6-C7-O8 -14°; C6-C7-O9-H14 178°	13.46
5	C2-C3-N4-H10 177°; C2-C3-C6-C7 -178°; C3-C6-C7-O8 129°; C6-C7-O9-H14 2°	23.09

## N#C[C@](N)(F)CC1CCC1

conformer	shape	ΔE (kJ/mol)
1	C2-C3-N4-H11 179°; C2-C3-C6-C7 61°; C3-C6-C7-C8 180°	0.00
2	C2-C3-N4-H11 -59°; C2-C3-C6-C7 -61°; C3-C6-C7-C8 179°	0.25
3	C2-C3-N4-H11 -59°; C2-C3-C6-C7 177°; C3-C6-C7-C8 -177°	1.26
4	C2-C3-N4-H11 -58°; C2-C3-C6-C7 -178°; C3-C6-C7-C8 -174°	6.84
5	C2-C3-N4-H11 -58°; C2-C3-C6-C7 -68°; C3-C6-C7-C8 -77°	11.32

## N#C[C@](N)(F)C[C@H]1CO1

conformer	shape	ΔE (kJ/mol)
1	C2-C3-N4-H10 -56°; C2-C3-C6-C7 -60°; C3-C6-C7-C8 91°	0.00
2	C2-C3-N4-H10 -63°; C2-C3-C6-C7 -72°; C3-C6-C7-C8 -153°	0.06
3	C2-C3-N4-H10 95°; C2-C3-C6-C7 -58°; C3-C6-C7-C8 -140°; hydrogen bond N4-H···O9 2.14 Å	0.65
4	C2-C3-N4-H10 -58°; C2-C3-C6-C7 56°; C3-C6-C7-C8 90°	2.44
5	C2-C3-N4-H10 -58°; C2-C3-C6-C7 178°; C3-C6-C7-C8 97°	3.26

## N#C[C@](N)(F)C[C@@H]1CO1

conformer	shape	ΔE (kJ/mol)
1	C2-C3-N4-H10 170°; C2-C3-C6-C7 170°; C3-C6-C7-C8 140°; hydrogen bond N4-H···O9 2.16 Å	0.00
2	C2-C3-N4-H10 178°; C2-C3-C6-C7 60°; C3-C6-C7-C8 -93°	5.60
3	C2-C3-N4-H10 179°; C2-C3-C6-C7 -59°; C3-C6-C7-C8 -95°	9.38
4	C2-C3-N4-H10 -176°; C2-C3-C6-C7 -58°; C3-C6-C7-C8 154°	11.14
5	C2-C3-N4-H10 -180°; C2-C3-C6-C7 62°; C3-C6-C7-C8 157°	11.16

## N#C[C@](N)(F)CCCl

conformer	shape	ΔE (kJ/mol)
1	C2-C3-N4-H9 179°; C2-C3-C6-C7 60°; C3-C6-C7-Cl8 179°	0.00
2	C2-C3-N4-H9 -180°; C2-C3-C6-C7 -60°; C3-C6-C7-Cl8 180°	0.24
3	C2-C3-N4-H9 172°; C2-C3-C6-C7 -66°; C3-C6-C7-Cl8 -86°	4.45
4	C2-C3-N4-H9 -176°; C2-C3-C6-C7 71°; C3-C6-C7-Cl8 -73°	7.74
5	C2-C3-N4-H9 -179°; C2-C3-C6-C7 61°; C3-C6-C7-Cl8 83°	8.71